## Calculated effects of one substituent (gas phase, 298.15 K, ±0.5 kcal/mol)

### Addition of hydrogen cyanide to the carbonyl group with C#N

substituent	molecule	product	reaction enthalpy (kcal/mol)
dimethylamino	CN(C)CC(=O)CC=[N+]=[N-]	CN(C)CC(O)(C#N)CC=[N+]=[N-]	-13.5
carboxy	[N-]=[N+]=CCC(=O)CC(=O)O	N#CC(O)(CC=[N+]=[N-])CC(=O)O	-14.7
methoxycarbonyl	COC(=O)CC(=O)CC=[N+]=[N-]	COC(=O)CC(O)(C#N)CC=[N+]=[N-]	-13.8
isopropyl	CC(C)CC(=O)CC=[N+]=[N-]	CC(C)CC(O)(C#N)CC=[N+]=[N-]	-9.9
vinyl	C=CCC(=O)CC=[N+]=[N-]	C=CCC(O)(C#N)CC=[N+]=[N-]	-13.2
H	CC(=O)CC=[N+]=[N-]	CC(O)(C#N)CC=[N+]=[N-]	-11.2
methyl	CCC(=O)CC=[N+]=[N-]	CCC(O)(C#N)CC=[N+]=[N-]	-11.9

### Bond dissociation enthalpy

substituent	molecule	product	bond dissociation enthalpy (kcal/mol)
methylthio	CSCNC(=O)NC[N+](=O)[O-]	CS[CH]NC(=O)NC[N+](=O)[O-] + [H]	91.7
carbamoyl	NC(=O)CNC(=O)NC[N+](=O)[O-]	NC(=O)[CH]NC(=O)NC[N+](=O)[O-] + [H]	85.1
methylsulfonyl	CS(=O)(=O)CNC(=O)NC[N+](=O)[O-]	CS(=O)(=O)[CH]NC(=O)NC[N+](=O)[O-] + [H]	94.8
nitro	O=C(NC[N+](=O)[O-])NC[N+](=O)[O-]	O=C(N[CH][N+](=O)[O-])NC[N+](=O)[O-] + [H]	89.1
methoxycarbonyl	COC(=O)CNC(=O)NC[N+](=O)[O-]	COC(=O)[CH]NC(=O)NC[N+](=O)[O-] + [H]	84.9
tert-butyl	CC(C)(C)CNC(=O)NC[N+](=O)[O-]	CC(C)(C)[CH]NC(=O)NC[N+](=O)[O-] + [H]	95.5
hydroxymethyl	O=C(NCCO)NC[N+](=O)[O-]	O=C(N[CH]CO)NC[N+](=O)[O-] + [H]	96.8
fluoro	O=C(NCF)NC[N+](=O)[O-]	O=C(N[CH]F)NC[N+](=O)[O-] + [H]	99.0

### Deprotonation enthalpy

substituent	molecule	product	deprotonation enthalpy (kcal/mol)
methylthio	CSCC(O)CCN	CSCC([O-])CCN	365.2
methoxycarbonyl	COC(=O)CC(O)CCN	COC(=O)CC([O-])CCN	365.2
acetyl	CC(=O)CC(O)CCN	CC(=O)CC([O-])CCN	364.7
carbamoyl	NCCC(O)CC(N)=O	NCCC([O-])CC(N)=O	352.8
chloro	NCCC(O)CCl	NCCC([O-])CCl	364.5
dimethylphosphoryl	CP(C)(=O)CC(O)CCN	CP(C)(=O)CC([O-])CCN	362.2
dimethylamino	CN(C)CC(O)CCN	CN(C)CC([O-])CCN	368.7
H	CC(O)CCN	CC([O-])CCN	370.9